## Bonds broken and formed, calculated (gas phase, 298.15 K, bond dissociation enthalpies in kcal/mol, ±0.5 kcal/mol)

CC(=O)C(=O)CN(C)C + OO -> CN(C)CO + CC(=O)C(=O)O: ΔH -74.3 kcal/mol
  broken: C-C in CC(=O)C(=O)CN(C)C 73.8, O-O in OO 50.1
  formed: C-O in CN(C)CO 90.2, C-O in CC(=O)C(=O)O 108.0